## Bond lengths and angles, computed (isolated molecules, atoms numbered as in the SMILES, hydrogens last)

### N#CC/C(=N/O)[C@@H]1CO1

bond: length (Å)
- N1#C2: 1.156
- C2-C3: 1.465
- C3-C4: 1.505
- C4=N5: 1.277
- N5-O6: 1.399
- C4-C7: 1.483
- C7-C8: 1.469
- C8-O9: 1.428
- O9-C7: 1.428
- C3-H10: 1.089
- C3-H11: 1.088
- O6-H12: 0.960
- C7-H13: 1.081
- C8-H14: 1.082
- C8-H15: 1.081

angle: value (degrees)
- N1-C2-C3: 178.7
- C2-C3-C4: 112.2
- C3-C4-N5: 115.7
- C3-C4-C7: 120.0
- N5-C4-C7: 124.3
- C4-N5-O6: 111.2
- C4-C7-C8: 121.7
- C4-C7-O9: 114.9
- C8-C7-O9: 59.0
- C7-C8-O9: 59.0
- C8-O9-C7: 61.9

### N#CC/C(=N\O)[C@@H]1CO1

bond: length (Å)
- N1#C2: 1.156
- C2-C3: 1.463
- C3-C4: 1.506
- C4=N5: 1.277
- N5-O6: 1.393
- C4-C7: 1.478
- C7-C8: 1.464
- C8-O9: 1.429
- O9-C7: 1.431
- C3-H10: 1.089
- C3-H11: 1.087
- O6-H12: 0.960
- C7-H13: 1.082
- C8-H14: 1.081
- C8-H15: 1.083

angle: value (degrees)
- N1-C2-C3: 178.2
- C2-C3-C4: 111.5
- C3-C4-N5: 124.5
- C3-C4-C7: 119.7
- N5-C4-C7: 115.8
- C4-N5-O6: 111.6
- C4-C7-C8: 121.2
- C4-C7-O9: 115.5
- C8-C7-O9: 59.1
- C7-C8-O9: 59.3
- C8-O9-C7: 61.6

### O=C1C[C@@H]1c1ccc([N+](=O)[O-])cc1

bond: length (Å)
- O1=C2: 1.196
- C2-C3: 1.461
- C3-C4: 1.586
- C4-C5: 1.483
- C5:C6: 1.397
- C6:C7: 1.388
- C7:C8: 1.385
- C8-N9: 1.468
- N9=O10: 1.222
- N9-O11: 1.222
- C8:C12: 1.386
- C12:C13: 1.387
- C4-C2: 1.473
- C13:C5: 1.397
- C3-H14: 1.082
- C3-H15: 1.081
- C4-H16: 1.083
- C6-H17: 1.082
- C7-H18: 1.078
- C12-H19: 1.078
- C13-H20: 1.081

angle: value (degrees)
- O1-C2-C3: 147.7
- O1-C2-C4: 146.5
- C3-C2-C4: 65.4
- C2-C3-C4: 57.7
- C3-C4-C5: 119.7
- C3-C4-C2: 56.9
- C5-C4-C2: 121.4
- C4-C5-C6: 121.2
- C4-C5-C13: 119.6
- C6-C5-C13: 119.1
- C5-C6-C7: 120.7
- C6-C7-C8: 118.6
- C7-C8-N9: 118.9
- C7-C8-C12: 122.2

### O=C(CO)C(=O)Cc1ccc(C(F)(F)F)cc1

bond: length (Å)
- O1=C2: 1.211
- C2-C3: 1.503
- C3-O4: 1.397
- C2-C5: 1.532
- C5=O6: 1.209
- C5-C7: 1.508
- C7-C8: 1.512
- C8:C9: 1.395
- C9:C10: 1.388
- C10:C11: 1.391
- C11-C12: 1.500
- C12-F13: 1.337
- C12-F14: 1.337
- C12-F15: 1.341
- C11:C16: 1.390
- C16:C17: 1.389
- C17:C8: 1.393
- C3-H18: 1.095
- C3-H19: 1.093
- O4-H20: 0.965
- C7-H21: 1.088
- C7-H22: 1.088
- C9-H23: 1.082
- C10-H24: 1.080
- C16-H25: 1.080
- C17-H26: 1.081

angle: value (degrees)
- O1-C2-C3: 121.8
- O1-C2-C5: 120.9
- C3-C2-C5: 117.3
- C2-C3-O4: 111.3
- C2-C5-O6: 118.9
- C2-C5-C7: 116.8
- O6-C5-C7: 124.3
- C5-C7-C8: 108.8
- C7-C8-C9: 119.6
- C7-C8-C17: 121.0
- C9-C8-C17: 119.3
- C8-C9-C10: 120.5
- C9-C10-C11: 119.6
- C10-C11-C12: 119.7

### C[C@@H]1C[C@@H](/C=C(/N)CCC#N)S[C@@H]1[C@@H](C)c1cnon1

bond: length (Å)
- C1-C2: 1.526
- C2-C3: 1.525
- C3-C4: 1.530
- C4-C5: 1.487
- C5=C6: 1.343
- C6-N7: 1.399
- C6-C8: 1.506
- C8-C9: 1.537
- C9-C10: 1.463
- C10#N11: 1.156
- C4-S12: 1.844
- S12-C13: 1.832
- C13-C14: 1.531
- C14-C15: 1.528
- C14-C16: 1.496
- C16:C17: 1.425
- C17:N18: 1.301
- N18:O19: 1.366
- O19:N20: 1.371
- C13-C2: 1.536
- N20:C16: 1.304
- C1-H21: 1.091
- C1-H22: 1.088
- C1-H23: 1.090
- C2-H24: 1.093
- C3-H25: 1.092
- C3-H26: 1.093
- C4-H27: 1.089
- C5-H28: 1.086
- N7-H29: 1.008
- N7-H30: 1.009
- C8-H31: 1.090
- C8-H32: 1.088
- C9-H33: 1.090
- C9-H34: 1.090
- C13-H35: 1.094
- C14-H36: 1.090
- C15-H37: 1.089
- C15-H38: 1.089
- C15-H39: 1.091
- C17-H40: 1.076

angle: value (degrees)
- C1-C2-C3: 111.7
- C1-C2-C13: 113.5
- C3-C2-C13: 104.1
- C2-C3-C4: 107.7
- C3-C4-C5: 114.0
- C3-C4-S12: 104.2
- C5-C4-S12: 111.4
- C4-C5-C6: 125.7
- C5-C6-N7: 122.4
- C5-C6-C8: 123.8
- N7-C6-C8: 113.7
- C6-C8-C9: 112.7
- C8-C9-C10: 111.4
- C9-C10-N11: 176.9

### C[C@@H]1C[C@@H](/C=C(/N)CCC#N)S[C@H]1[C@@H](C)c1cnon1

bond: length (Å)
- C1-C2: 1.525
- C2-C3: 1.527
- C3-C4: 1.525
- C4-C5: 1.488
- C5=C6: 1.344
- C6-N7: 1.397
- C6-C8: 1.505
- C8-C9: 1.538
- C9-C10: 1.463
- C10#N11: 1.157
- C4-S12: 1.846
- S12-C13: 1.829
- C13-C14: 1.540
- C14-C15: 1.526
- C14-C16: 1.494
- C16:C17: 1.425
- C17:N18: 1.301
- N18:O19: 1.369
- O19:N20: 1.370
- C13-C2: 1.541
- N20:C16: 1.304
- C1-H21: 1.090
- C1-H22: 1.091
- C1-H23: 1.090
- C2-H24: 1.093
- C3-H25: 1.092
- C3-H26: 1.090
- C4-H27: 1.089
- C5-H28: 1.086
- N7-H29: 1.008
- N7-H30: 1.009
- C8-H31: 1.088
- C8-H32: 1.090
- C9-H33: 1.090
- C9-H34: 1.090
- C13-H35: 1.092
- C14-H36: 1.093
- C15-H37: 1.089
- C15-H38: 1.090
- C15-H39: 1.089
- C17-H40: 1.075

angle: value (degrees)
- C1-C2-C3: 111.5
- C1-C2-C13: 110.4
- C3-C2-C13: 107.7
- C2-C3-C4: 108.2
- C3-C4-C5: 114.4
- C3-C4-S12: 104.2
- C5-C4-S12: 110.6
- C4-C5-C6: 125.5
- C5-C6-N7: 122.5
- C5-C6-C8: 123.6
- N7-C6-C8: 113.9
- C6-C8-C9: 112.5
- C8-C9-C10: 111.3
- C9-C10-N11: 176.8